Conformers, computed (isolated molecules, atoms numbered as in the SMILES, hydrogens last, ±0.1 kcal/mol)

C=CC/C=C/C(=O)OCCC=C

| conformer | shape | energy above the lowest (kcal/mol) |
| --- | --- | --- |
| 1 | C1-C2-C3-C4 -116°; C2-C3-C4-C5 9°; C4-C5-C6-O7 0°; C5-C6-O8-C9 180°; C6-O8-C9-C10 82° | 0.00 |
| 2 | C1-C2-C3-C4 117°; C2-C3-C4-C5 117°; C4-C5-C6-O7 0°; C5-C6-O8-C9 179°; C6-O8-C9-C10 -83° | 0.03 |
| 3 | C1-C2-C3-C4 116°; C2-C3-C4-C5 -9°; C4-C5-C6-O7 0°; C5-C6-O8-C9 -180°; C6-O8-C9-C10 -179° | 0.05 |
| 4 | C1-C2-C3-C4 118°; C2-C3-C4-C5 -8°; C4-C5-C6-O7 -1°; C5-C6-O8-C9 -180°; C6-O8-C9-C10 -179° | 0.13 |
| 5 | C1-C2-C3-C4 116°; C2-C3-C4-C5 117°; C4-C5-C6-O7 1°; C5-C6-O8-C9 -178°; C6-O8-C9-C10 79° | 0.14 |

C=CC/C=C\C(=O)OCCC=C

| conformer | shape | energy above the lowest (kcal/mol) |
| --- | --- | --- |
| 1 | C1-C2-C3-C4 114°; C2-C3-C4-C5 89°; C4-C5-C6-O7 -8°; C5-C6-O8-C9 176°; C6-O8-C9-C10 -98° | 0.00 |
| 2 | C1-C2-C3-C4 114°; C2-C3-C4-C5 92°; C4-C5-C6-O7 -11°; C5-C6-O8-C9 179°; C6-O8-C9-C10 180° | 0.14 |
| 3 | C1-C2-C3-C4 113°; C2-C3-C4-C5 90°; C4-C5-C6-O7 -9°; C5-C6-O8-C9 180°; C6-O8-C9-C10 -179° | 0.21 |
| 4 | C1-C2-C3-C4 -114°; C2-C3-C4-C5 -96°; C4-C5-C6-O7 11°; C5-C6-O8-C9 179°; C6-O8-C9-C10 -83° | 0.23 |
| 5 | C1-C2-C3-C4 -13°; C2-C3-C4-C5 116°; C4-C5-C6-O7 2°; C5-C6-O8-C9 -180°; C6-O8-C9-C10 82° | 0.38 |

NC[C@@H]1C[C@@H](C(=O)O)CO1

| conformer | shape | energy above the lowest (kcal/mol) |
| --- | --- | --- |
| 1 | H11-N1-C2-C3 -175°; N1-C2-C3-C4 55°; C4-C5-C6-O7 43°; C5-C6-O8-H19 -178° | 0.00 |
| 2 | H11-N1-C2-C3 66°; N1-C2-C3-C4 56°; C4-C5-C6-O7 19°; C5-C6-O8-H19 -177° | 0.02 |
| 3 | H11-N1-C2-C3 -179°; N1-C2-C3-C4 -179°; C4-C5-C6-O7 9°; C5-C6-O8-H19 -177° | 0.45 |
| 4 | H11-N1-C2-C3 63°; N1-C2-C3-C4 177°; C4-C5-C6-O7 11°; C5-C6-O8-H19 -177° | 0.48 |